Bond dissociation enthalpies (calculated, gas phase, 298.15 K, from a machine-learned potential, ±2 kJ/mol)

CC(C(=O)O)c1ccco1

bond	radicals formed	bond dissociation enthalpy (kJ/mol)
C-C	methyl radical, [CH3] + O=C(O)[CH]c1ccco1	284.5
C-C	C[CH]c1ccco1 + O=[C]O	314.0
C-O	CC([C]=O)c1ccco1 + hydroxyl radical, [OH]	456.2
C-C	C[CH]C(=O)O + [c]1ccco1	429.2
C-H	[CH2]C(C(=O)O)c1ccco1 + hydrogen atom, [H]	430.9
C-H	C[C](C(=O)O)c1ccco1 + hydrogen atom, [H]	340.8
O-H	CC(C([O])=O)c1ccco1 + hydrogen atom, [H]	456.2
C-H	CC(C(=O)O)c1[c]cco1 + hydrogen atom, [H]	502.4
C-H	CC(C(=O)O)c1c[c]co1 + hydrogen atom, [H]	501.6
C-H	CC(C(=O)O)c1cc[c]o1 + hydrogen atom, [H]	501.8

CC(C(=O)O)c1cccs1

bond	radicals formed	bond dissociation enthalpy (kJ/mol)
C-C	methyl radical, [CH3] + O=C(O)[CH]c1cccs1	285.9
C-C	C[CH]c1cccs1 + O=[C]O	314.6
C-O	CC([C]=O)c1cccs1 + hydroxyl radical, [OH]	455.6
C-C	C[CH]C(=O)O + [c]1cccs1	413.6
C-H	[CH2]C(C(=O)O)c1cccs1 + hydrogen atom, [H]	430.7
C-H	C[C](C(=O)O)c1cccs1 + hydrogen atom, [H]	329.6
O-H	CC(C([O])=O)c1cccs1 + hydrogen atom, [H]	457.4
C-H	CC(C(=O)O)c1[c]ccs1 + hydrogen atom, [H]	483.9
C-H	CC(C(=O)O)c1c[c]cs1 + hydrogen atom, [H]	483.3
C-H	CC(C(=O)O)c1cc[c]s1 + hydrogen atom, [H]	492.1

CC(C(=O)O)c1ccncc1

bond	radicals formed	bond dissociation enthalpy (kJ/mol)
C-C	methyl radical, [CH3] + O=C(O)[CH]c1ccncc1	315.1
C-C	C[CH]c1ccncc1 + O=[C]O	331.2
C-O	CC([C]=O)c1ccncc1 + hydroxyl radical, [OH]	458.7
C-C	C[CH]C(=O)O + [c]1ccncc1	392.9
C-H	[CH2]C(C(=O)O)c1ccncc1 + hydrogen atom, [H]	429.6
C-H	C[C](C(=O)O)c1ccncc1 + hydrogen atom, [H]	358.9
O-H	CC(C([O])=O)c1ccncc1 + hydrogen atom, [H]	461.3
C-H	CC(C(=O)O)c1[c]cncc1 + hydrogen atom, [H]	474.4
C-H	CC(C(=O)O)c1c[c]ncc1 + hydrogen atom, [H]	449.0